**Geometry, calculated (isolated molecules, Å, at the energy minimum)**

45
C17H26N2
H -2.464 0.671 0.299
H 3.561 1.760 1.659
H -1.040 2.230 1.403
C 1.398 1.859 -0.117
C -5.524 -2.157 -1.002
H -0.944 0.686 2.215
N -5.767 -3.283 -0.336
H 2.137 3.640 0.853
C -4.304 -1.573 -0.620
C 0.338 -1.205 -0.648
H 2.992 -0.428 0.305
H -2.671 -3.040 2.077
C 2.506 2.885 0.154
C -1.447 -1.769 0.976
H 1.208 1.901 2.031
C -0.663 1.209 1.297
H 1.471 -0.786 -2.422
H 4.537 2.989 0.878
H 3.572 -0.560 -1.341
C -3.786 -2.421 0.347
C 3.208 0.152 -0.597
H 2.749 3.405 -0.778
N -4.707 -3.413 0.475
H 0.316 -2.202 -1.092
H 4.596 1.673 -1.207
H 5.175 0.686 0.125
H 0.130 0.299 -2.190
H 0.576 2.395 -0.602
H -0.674 -1.885 1.729
C 0.863 1.274 1.205
H 2.242 1.403 -2.001
C 4.290 1.180 -0.279
H 0.989 -1.294 0.222
H -3.883 -0.650 -0.972
H -6.238 -1.806 -1.727
H -4.647 -4.214 1.075
C -2.597 -2.426 1.186
H -1.193 1.168 -0.787
C -1.099 -0.896 -0.192
H -1.755 -1.167 -1.023
C -1.391 0.582 0.113
C 3.773 2.232 0.695
C 0.936 -0.216 -1.659
C 1.935 0.820 -1.123
H 1.293 0.291 1.396
SMILES: C(=C/[C@H]1CCC[C@H]2CCCC[C@H]2CC1)/c1ccn[nH]1

45
C17H26N2
C 0.634 0.249 -0.632
H -0.626 1.133 2.273
H -1.614 0.374 -2.301
H 0.691 -3.637 2.379
C -2.387 3.862 -4.368
H 1.490 1.329 1.042
C -1.464 2.471 -2.414
C -0.443 -1.031 2.174
H -0.521 -1.674 1.294
H 0.794 -2.090 4.341
C -1.280 1.289 -1.815
H 1.083 0.075 3.161
H -1.136 3.373 -1.910
C 1.657 -3.311 2.776
H 2.756 -4.102 1.087
C 2.007 -0.725 1.411
H 0.340 -0.798 -0.724
H -2.060 -0.406 0.072
H -0.333 2.095 -0.112
C -1.674 0.531 0.491
H -0.946 -1.576 2.976
C 2.201 -2.055 0.680
C -0.633 1.106 -0.475
H 2.655 0.655 -0.061
C -2.976 3.462 -5.581
H 1.078 0.513 -1.593
C -2.081 2.684 -3.711
H 2.974 -0.487 1.872
H -2.517 1.225 0.506
C 1.025 -0.855 2.585
H 3.633 -2.913 2.037
H 2.928 -1.920 -0.125
H -3.358 4.074 -6.380
C 1.494 -1.985 3.509
H 1.269 -2.368 0.204
N -2.489 1.693 -4.541
N -3.036 2.139 -5.686
C -1.217 0.281 1.927
H 1.989 -4.085 3.470
C 2.649 -3.161 1.629
H -2.409 0.704 -4.399
H 2.461 -1.708 3.941
C 1.716 0.437 0.452
H -2.112 0.270 2.550
H -2.207 4.860 -4.011
SMILES: C(=C\[C@H]1CCC[C@H]2CCCC[C@H]2CC1)/c1ccn[nH]1

15
C6H6O3
O 0.374 2.885 1.237
H 0.370 2.434 -0.720
H -0.304 -2.103 -0.001
H -0.346 -3.048 -2.285
H 0.178 1.767 2.531
H 0.131 0.512 -1.598
C -0.072 0.020 1.835
O -0.265 -1.156 1.999
C 0.013 -0.064 -0.683
C -0.204 -1.992 -2.115
C 0.070 0.643 0.474
C 0.286 2.086 0.320
O 0.031 0.857 2.865
H -0.079 -1.358 -2.984
C -0.181 -1.482 -0.874
SMILES: C=C/C=C(/C=O)C(=O)O

20
C7H9N3O
H -1.089 3.604 0.285
H -2.587 3.580 -0.672
C -0.545 1.102 -0.184
H 2.092 -3.239 1.533
C -0.116 -0.014 -1.121
C 1.813 -2.465 0.841
H -1.002 -0.566 -1.436
C 0.852 -0.933 -0.460
H -1.025 0.686 0.711
C 0.587 -1.908 0.539
N 2.147 -0.899 -0.740
O -1.445 1.928 -0.881
H 0.331 1.677 0.140
H 0.352 0.415 -2.004
H 3.691 -1.990 0.007
H -2.458 2.592 0.799
C -1.915 2.978 -0.068
C -0.672 -2.235 1.103
N -1.712 -2.481 1.552
N 2.702 -1.833 0.058
SMILES: COCCc1n[nH]cc1C#N

24
C9H13BrO
C -2.396 -0.937 1.005
H -0.440 0.413 -0.220
H 2.405 0.344 0.277
H -2.379 0.117 1.242
H -3.016 -2.212 -0.712
H 2.057 2.505 -0.663
C 1.445 2.731 0.198
H 1.248 -2.037 -1.008
C -0.041 -0.581 0.021
H -2.910 -1.557 1.723
C 1.769 0.477 1.157
O 0.752 -0.509 1.206
C -2.461 -1.327 -0.446
C -1.186 -1.500 0.325
H 2.373 0.308 2.047
H 0.457 0.577 -2.410
C 0.775 -1.070 -1.139
C 0.922 -0.393 -2.276
Br 0.754 4.483 0.184
H -0.896 -2.509 0.585
H -2.492 -0.534 -1.180
C 1.201 1.865 1.175
H 1.495 -0.788 -3.102
H 0.566 2.136 2.009
SMILES: C=C[C@H](OC/C=C/Br)C1CC1

10
C2H6O2
O 0.062 -1.603 0.521
H 0.565 -1.591 1.338
O 0.620 0.619 0.074
H -0.629 2.167 0.421
H 0.134 -0.822 -1.310
H -1.100 1.142 -0.953
C 0.671 -0.702 -0.366
H 1.729 -0.926 -0.499
H -1.357 0.571 0.711
C -0.695 1.145 0.063
SMILES: COCO